## Computed dissociation curves of COCSSC and CF, O···C (isolated molecules, molecules kept rigid in the shapes that they have in contact, zero with the same shapes far apart, ±0.4 kJ/mol)

{"distance_angstrom": 2.88, "energy_kj_per_mol": -7.2}
{"distance_angstrom": 3.08, "energy_kj_per_mol": -14.1}
{"distance_angstrom": 3.28, "energy_kj_per_mol": -15.6}
{"distance_angstrom": 3.48, "energy_kj_per_mol": -14.8}
{"distance_angstrom": 3.68, "energy_kj_per_mol": -13.1}
{"distance_angstrom": 3.98, "energy_kj_per_mol": -10.3}
{"distance_angstrom": 4.28, "energy_kj_per_mol": -7.9}
{"distance_angstrom": 4.78, "energy_kj_per_mol": -5.1}
{"distance_angstrom": 5.28, "energy_kj_per_mol": -3.3}
{"distance_angstrom": 6.28, "energy_kj_per_mol": -1.6}
{"distance_angstrom": 7.28, "energy_kj_per_mol": -0.9}
{"distance_angstrom": 9.28, "energy_kj_per_mol": -0.4}